**Computed conformers (gas phase, atoms numbered as in the SMILES, hydrogens last, ±0.4 kJ/mol)**

COC(=O)COC(=O)/C=C\N(C)C:

| conformer | shape | relative energy (kJ/mol) |
| --- | --- | --- |
| 1 | C1-O2-C3-O4 1°; O2-C3-C5-O6 175°; C3-C5-O6-C7 -70°; C5-O6-C7-O8 -5°; O6-C7-C9-C10 -163° | 0.0 |
| 2 | C1-O2-C3-O4 3°; O2-C3-C5-O6 14°; C3-C5-O6-C7 69°; C5-O6-C7-O8 0°; O6-C7-C9-C10 168° | 3.3 |
| 3 | C1-O2-C3-O4 4°; O2-C3-C5-O6 16°; C3-C5-O6-C7 68°; C5-O6-C7-O8 3°; O6-C7-C9-C10 -171° | 4.5 |

COC(=O)COC(=O)/C=C/Oc1ccccc1:

| conformer | shape | relative energy (kJ/mol) |
| --- | --- | --- |
| 1 | C1-O2-C3-O4 0°; O2-C3-C5-O6 171°; C3-C5-O6-C7 -72°; C5-O6-C7-O8 -3°; O6-C7-C9-C10 180° | 0.0 |
| 2 | C1-O2-C3-O4 0°; O2-C3-C5-O6 171°; C3-C5-O6-C7 -73°; C5-O6-C7-O8 -4°; O6-C7-C9-C10 179° | 0.1 |
| 3 | C1-O2-C3-O4 -1°; O2-C3-C5-O6 -174°; C3-C5-O6-C7 74°; C5-O6-C7-O8 7°; O6-C7-C9-C10 8° | 1.8 |
| 4 | C1-O2-C3-O4 3°; O2-C3-C5-O6 13°; C3-C5-O6-C7 70°; C5-O6-C7-O8 2°; O6-C7-C9-C10 179° | 2.3 |
| 5 | C1-O2-C3-O4 4°; O2-C3-C5-O6 15°; C3-C5-O6-C7 69°; C5-O6-C7-O8 1°; O6-C7-C9-C10 3° | 4.7 |

COC(=O)COC(=O)/C=C\S(C)(=O)=O:

| conformer | shape | relative energy (kJ/mol) |
| --- | --- | --- |
| 1 | C1-O2-C3-O4 0°; O2-C3-C5-O6 -177°; C3-C5-O6-C7 75°; C5-O6-C7-O8 0°; O6-C7-C9-C10 -117° | 0.0 |
| 2 | C1-O2-C3-O4 1°; O2-C3-C5-O6 176°; C3-C5-O6-C7 -74°; C5-O6-C7-O8 -2°; O6-C7-C9-C10 123° | 0.0 |
| 3 | C1-O2-C3-O4 1°; O2-C3-C5-O6 -176°; C3-C5-O6-C7 -169°; C5-O6-C7-O8 -12°; O6-C7-C9-C10 -59° | 0.6 |
| 4 | C1-O2-C3-O4 -3°; O2-C3-C5-O6 -14°; C3-C5-O6-C7 -70°; C5-O6-C7-O8 2°; O6-C7-C9-C10 121° | 4.5 |
| 5 | C1-O2-C3-O4 0°; O2-C3-C5-O6 -172°; C3-C5-O6-C7 75°; C5-O6-C7-O8 3°; O6-C7-C9-C10 17° | 6.6 |

COC(=O)COC(=O)/C=C/c1ccc(C#N)cc1:

| conformer | shape | relative energy (kJ/mol) |
| --- | --- | --- |
| 1 | C1-O2-C3-O4 1°; O2-C3-C5-O6 177°; C3-C5-O6-C7 -74°; C5-O6-C7-O8 -4°; O6-C7-C9-C10 180° | 0.0 |
| 2 | C1-O2-C3-O4 1°; O2-C3-C5-O6 174°; C3-C5-O6-C7 -73°; C5-O6-C7-O8 -4°; O6-C7-C9-C10 -4° | 2.8 |
| 3 | C1-O2-C3-O4 3°; O2-C3-C5-O6 15°; C3-C5-O6-C7 69°; C5-O6-C7-O8 2°; O6-C7-C9-C10 180° | 2.9 |
| 4 | C1-O2-C3-O4 3°; O2-C3-C5-O6 10°; C3-C5-O6-C7 72°; C5-O6-C7-O8 2°; O6-C7-C9-C10 -179° | 2.9 |
| 5 | C1-O2-C3-O4 3°; O2-C3-C5-O6 10°; C3-C5-O6-C7 72°; C5-O6-C7-O8 2°; O6-C7-C9-C10 4° | 5.7 |

COC(=O)COC(=O)/C=C/c1ccc(OC)cc1:

| conformer | shape | relative energy (kJ/mol) |
| --- | --- | --- |
| 1 | C1-O2-C3-O4 -1°; O2-C3-C5-O6 -174°; C3-C5-O6-C7 73°; C5-O6-C7-O8 4°; O6-C7-C9-C10 -179° | 0.0 |
| 2 | C1-O2-C3-O4 -1°; O2-C3-C5-O6 -172°; C3-C5-O6-C7 72°; C5-O6-C7-O8 4°; O6-C7-C9-C10 180° | 0.1 |
| 3 | C1-O2-C3-O4 -1°; O2-C3-C5-O6 -171°; C3-C5-O6-C7 71°; C5-O6-C7-O8 3°; O6-C7-C9-C10 180° | 1.1 |
| 4 | C1-O2-C3-O4 4°; O2-C3-C5-O6 15°; C3-C5-O6-C7 69°; C5-O6-C7-O8 2°; O6-C7-C9-C10 179° | 1.9 |
| 5 | C1-O2-C3-O4 -1°; O2-C3-C5-O6 -174°; C3-C5-O6-C7 74°; C5-O6-C7-O8 5°; O6-C7-C9-C10 6° | 3.6 |

COC(=O)COC(=O)/C=C\c1ccc(OC)cc1:

| conformer | shape | relative energy (kJ/mol) |
| --- | --- | --- |
| 1 | C1-O2-C3-O4 -1°; O2-C3-C5-O6 -174°; C3-C5-O6-C7 74°; C5-O6-C7-O8 3°; O6-C7-C9-C10 28° | 0.0 |
| 2 | C1-O2-C3-O4 0°; O2-C3-C5-O6 -176°; C3-C5-O6-C7 74°; C5-O6-C7-O8 4°; O6-C7-C9-C10 -179° | 0.3 |
| 3 | C1-O2-C3-O4 0°; O2-C3-C5-O6 173°; C3-C5-O6-C7 -72°; C5-O6-C7-O8 -5°; O6-C7-C9-C10 -178° | 0.3 |
| 4 | C1-O2-C3-O4 3°; O2-C3-C5-O6 12°; C3-C5-O6-C7 70°; C5-O6-C7-O8 2°; O6-C7-C9-C10 178° | 2.4 |